Conformers, computed (gas phase, atoms numbered as in the SMILES, hydrogens last, ±0.1 kcal/mol)

**CN(c1ccccc1)[C@@]1(C)CO[C@H]1S(=O)(=O)N[C@H]1CCCCN1**

{"conformer": "1", "shape": "C1-N2-C3-C4 1°; C1-N2-C9-C10 -93°; O12-C13-S14-O15 55°; C13-S14-N17-C18 -76°; S14-N17-C18-C19 154°; N17 on C18 axial", "delta_e_kcal_per_mol": 0.00}
{"conformer": "2", "shape": "C1-N2-C3-C4 64°; C1-N2-C9-C10 45°; O12-C13-S14-O15 173°; C13-S14-N17-C18 -140°; S14-N17-C18-C19 79°; N17 on C18 axial", "delta_e_kcal_per_mol": 0.81}
{"conformer": "3", "shape": "C1-N2-C3-C4 53°; C1-N2-C9-C10 53°; O12-C13-S14-O15 49°; C13-S14-N17-C18 60°; S14-N17-C18-C19 57°; N17 on C18 axial", "delta_e_kcal_per_mol": 2.30}
{"conformer": "4", "shape": "C1-N2-C3-C4 85°; C1-N2-C9-C10 33°; O12-C13-S14-O15 -80°; C13-S14-N17-C18 138°; S14-N17-C18-C19 158°; N17 on C18 axial", "delta_e_kcal_per_mol": 2.46}
{"conformer": "5", "shape": "C1-N2-C3-C4 -143°; C1-N2-C9-C10 59°; O12-C13-S14-O15 169°; C13-S14-N17-C18 107°; S14-N17-C18-C19 90°", "delta_e_kcal_per_mol": 2.94}

**CN(c1ccccc1)[C@@]12CCC[C@@H]1CO2**

{"conformer": "1", "shape": "C1-N2-C3-C4 -89°; C1-N2-C9-C10 179°", "delta_e_kcal_per_mol": 0.00}
{"conformer": "2", "shape": "C1-N2-C3-C4 55°; C1-N2-C9-C10 57°", "delta_e_kcal_per_mol": 0.22}
{"conformer": "3", "shape": "C1-N2-C3-C4 24°; C1-N2-C9-C10 79°", "delta_e_kcal_per_mol": 2.07}
{"conformer": "4", "shape": "C1-N2-C3-C4 -99°; C1-N2-C9-C10 -175°", "delta_e_kcal_per_mol": 3.21}
{"conformer": "5", "shape": "C1-N2-C3-C4 145°; C1-N2-C9-C10 65°", "delta_e_kcal_per_mol": 3.73}

**CN(c1ccccc1)[C@@]12CCC[C@H]1CO2**

{"conformer": "1", "shape": "C1-N2-C3-C4 70°; C1-N2-C9-C10 -159°", "delta_e_kcal_per_mol": 0.00}
{"conformer": "2", "shape": "C1-N2-C3-C4 50°; C1-N2-C9-C10 72°", "delta_e_kcal_per_mol": 3.28}
{"conformer": "3", "shape": "C1-N2-C3-C4 -42°; C1-N2-C9-C10 77°", "delta_e_kcal_per_mol": 5.94}

**CN(c1ccccc1)[C@@]12NCC[C@@H]1N[C@H]1CCCC[C@@H]12**

{"conformer": "1", "shape": "C1-N2-C3-C4 142°; C1-N2-C9-N10 -177°; N14 on C15 equatorial; C9 on C20 equatorial", "delta_e_kcal_per_mol": 0.00}
{"conformer": "2", "shape": "C1-N2-C3-C4 141°; C1-N2-C9-N10 -176°; N14 on C15 equatorial; C9 on C20 equatorial", "delta_e_kcal_per_mol": 0.12}
{"conformer": "3", "shape": "C1-N2-C3-C4 128°; C1-N2-C9-N10 65°; N14 on C15 equatorial; C9 on C20 equatorial", "delta_e_kcal_per_mol": 0.54}
{"conformer": "4", "shape": "C1-N2-C3-C4 129°; C1-N2-C9-N10 64°; N14 on C15 equatorial; C9 on C20 equatorial", "delta_e_kcal_per_mol": 0.92}
{"conformer": "5", "shape": "C1-N2-C3-C4 -29°; C1-N2-C9-N10 36°; N14 on C15 equatorial; C9 on C20 equatorial", "delta_e_kcal_per_mol": 1.77}

**CN(c1ccccc1)[C@@]12NCC[C@H]1N[C@@H]1CCCC[C@@H]12**

{"conformer": "1", "shape": "C1-N2-C3-C4 12°; C1-N2-C9-N10 -123°; N14 on C15 axial; C9 on C20 equatorial", "delta_e_kcal_per_mol": 0.00}
{"conformer": "2", "shape": "C1-N2-C3-C4 -117°; C1-N2-C9-N10 -169°", "delta_e_kcal_per_mol": 3.58}
{"conformer": "3", "shape": "C1-N2-C3-C4 141°; C1-N2-C9-N10 56°", "delta_e_kcal_per_mol": 4.70}
{"conformer": "4", "shape": "C1-N2-C3-C4 126°; C1-N2-C9-N10 -154°; N14 on C15 axial; C9 on C20 equatorial", "delta_e_kcal_per_mol": 5.10}

**CN(c1ccccc1)[C@@]12NCC[C@H]1N[C@@H]1CCCC[C@H]12**

{"conformer": "1", "shape": "C1-N2-C3-C4 -171°; C1-N2-C9-N10 -121°", "delta_e_kcal_per_mol": 0.00}
{"conformer": "2", "shape": "C1-N2-C3-C4 29°; C1-N2-C9-N10 53°; N14 on C15 equatorial; C9 on C20 equatorial", "delta_e_kcal_per_mol": 0.13}
{"conformer": "3", "shape": "C1-N2-C3-C4 -177°; C1-N2-C9-N10 -129°; N14 on C15 equatorial; C9 on C20 equatorial", "delta_e_kcal_per_mol": 0.13}
{"conformer": "4", "shape": "C1-N2-C3-C4 -170°; C1-N2-C9-N10 -129°", "delta_e_kcal_per_mol": 2.51}